## Computed bond dissociation enthalpies (gas phase, 298.15 K, ±2 kJ/mol)

### NC(C(=O)NCF)C1CC1

bond: radicals formed, bond dissociation enthalpy (kJ/mol)
C-H: N[C](C(=O)NCF)C1CC1 + [H], 337.8
C-N: [NH2] + O=C([CH]C1CC1)NCF, 339.3
C-C: N[CH]C(=O)NCF + [CH]1CC1, 344.2
C-C: N[CH]C1CC1 + O=[C]NCF, 348.3
C-N: NC([C]=O)C1CC1 + [NH]CF, 410.7
C-H: NC(C(=O)N[CH]F)C1CC1 + [H], 411.8
N-H: [NH]C(C(=O)NCF)C1CC1 + [H], 424.2
C-N: [NH]C(=O)C(N)C1CC1 + [CH2]F, 433.6
C-H: NC([C]1CC1)C(=O)NCF + [H], 448.8
C-F: [CH2]NC(=O)C(N)C1CC1 + [F], 455.8
C-H: NC(C(=O)NCF)C1[CH]C1 + [H], 456.8
N-H: NC(C(=O)[N]CF)C1CC1 + [H], 467.1

### FC(F)C#CCC1CO1

C-C: [CH2]C#CC(F)F + [CH]1CO1, 355.7
C-H: FC(F)C#C[CH]C1CO1 + [H], 370.1
C-H: F[C](F)C#CCC1CO1 + [H], 396.7
C-H: FC(F)C#CC[C]1CO1 + [H], 431.9
C-H: FC(F)C#CCC1[CH]O1 + [H], 436.3
C-F: [F] + F[CH]C#CCC1CO1, 447.2
C-C: F[CH]F + [C]#CCC1CO1, 514.9
C-C: [C]#CC(F)F + [CH2]C1CO1, 518.5